## Conformers of C=CC[C@@H](O)/C=C/C(=O)OC, computed (gas phase, atoms numbered as in the SMILES, hydrogens last, ±0.004 eV)

conformer: shape | relative energy (eV)
1: C1-C2-C3-C4 -106°; C2-C3-C4-O5 62°; C3-C4-O5-H18 -44°; C3-C4-C6-C7 -120°; C6-C7-C8-O9 -1° | 0.000
2: C1-C2-C3-C4 104°; C2-C3-C4-O5 -62°; C3-C4-O5-H18 46°; C3-C4-C6-C7 -126°; C6-C7-C8-O9 -3° | 0.011
3: C1-C2-C3-C4 14°; C2-C3-C4-O5 64°; C3-C4-O5-H18 -46°; C3-C4-C6-C7 -119°; C6-C7-C8-O9 0° | 0.060
4: C1-C2-C3-C4 121°; C2-C3-C4-O5 62°; C3-C4-O5-H18 180°; C3-C4-C6-C7 119°; C6-C7-C8-O9 -1° | 0.071
5: C1-C2-C3-C4 118°; C2-C3-C4-O5 171°; C3-C4-O5-H18 175°; C3-C4-C6-C7 119°; C6-C7-C8-O9 -1° | 0.079